# Tautomeric equilibria (computed, gas phase, 298.15 K, ±0.009 to 0.03 eV)

tautomer A: tautomer B, ΔH (A to B) (eV), ΔG (A to B) (eV)
- COc1cccc(OC(=O)C2CCCC2(O)Cl)c1: COc1cccc(OC(O)=C2CCCC2(O)Cl)c1, 0.907, 0.905
- CC(=O)CC(=O)CC(=O)OO: CC(O)=CC(=O)CC(=O)OO, -0.116, -0.080
- CC(=O)CC(=O)CC(=O)OO: C=C(O)CC(=O)CC(=O)OO, 0.546, 0.565
- CC(=O)CNC(=O)OCC1CC1: C=C(O)CN=C(O)OCC1CC1, 1.328, 1.374
- CC(=O)CNC(=O)OCC1CC1: C=C(O)CNC(=O)OCC1CC1, 0.456, 0.529
- CC(=O)CNC(=O)OCC1CC1: CC(O)=CNC(=O)OCC1CC1, 0.327, 0.393
- CC(=O)CNC(=O)OCC1CC1: CC(=O)CN=C(O)OCC1CC1, 0.852, 0.914
- BCC=O: BC=CO, -0.034, -0.005
- O=CC1C=CCOO1: OC=C1C=CCOO1, 0.040, 0.065
- CCCC(=O)c1cccc(C2CC2)c1: CCC=C(O)c1cccc(C2CC2)c1, 0.513, 0.493